Isomers, computed (isolated molecules, 298.15 K)

C12H15FO3 (±3 kJ/mol):

{"isomer": "C[C@@H](CCF)OC(=O)COc1ccccc1", "delta_h_relative_to_the_lowest_isomer_listed_kj_per_mol": 0.0}
{"isomer": "COC[C@@H](O)CC(=O)Cc1ccc(F)cc1", "delta_h_relative_to_the_lowest_isomer_listed_kj_per_mol": 48.7}
{"isomer": "COC(C[C@@H]1CO1)(OC)c1ccc(F)cc1", "delta_h_relative_to_the_lowest_isomer_listed_kj_per_mol": 176.7}
{"isomer": "COC(Cc1ccc(F)cc1)(OC)[C@@H]1CO1", "delta_h_relative_to_the_lowest_isomer_listed_kj_per_mol": 181.0}

C6H11NO2 (±0.8 kJ/mol):

{"isomer": "CC[N@@]1C[C@@H]1OC(C)=O", "delta_h_relative_to_the_lowest_isomer_listed_kj_per_mol": 0.0}
{"isomer": "CC[N@@]1C[C@H]1OC(C)=O", "delta_h_relative_to_the_lowest_isomer_listed_kj_per_mol": 14.6}

C10H7F3O (±3 kJ/mol):

{"isomer": "C#Cc1cccc(C)c1OC(F)(F)F", "delta_h_relative_to_the_lowest_isomer_listed_kj_per_mol": 0.0}
{"isomer": "C#Cc1cc(OC)cc(C(F)(F)F)c1", "delta_h_relative_to_the_lowest_isomer_listed_kj_per_mol": 36.1}
{"isomer": "O[C@@H]1C=C1c1ccc(C(F)(F)F)cc1", "delta_h_relative_to_the_lowest_isomer_listed_kj_per_mol": 57.9}
{"isomer": "FC(F)(F)OC#CCc1ccccc1", "delta_h_relative_to_the_lowest_isomer_listed_kj_per_mol": 71.4}

C8H9NO2 (±0.9 kJ/mol):

{"isomer": "OC(O)/C=C/c1ccncc1", "delta_h_relative_to_the_lowest_isomer_listed_kj_per_mol": 0.0}
{"isomer": "OC(O)/C=C\\c1ccncc1", "delta_h_relative_to_the_lowest_isomer_listed_kj_per_mol": 8.0}